# Electron affinities of radicals, calculated (gas phase, 298.15 K, ±2 kJ/mol)

radical                         anion                            electron affinity (kJ/mol)
CC(C)(C)c1c[nH]c2cc([NH])ccc12  CC(C)(C)c1c[nH]c2cc([NH-])ccc12  140
[CH2]C(=O)OC(C)C=C              C=CC(C)OC([CH2-])=O              175
COC(C[O])OC                     COC(C[O-])OC                     198
CN(C)c1cc2ccc(C[O])cc2o1        CN(C)c1cc2ccc(C[O-])cc2o1        203
CC(C)(C)C1=C[N]c2cc(N)ccc21     CC(C)(C)c1c[n-]c2cc(N)ccc12      206
[NH]C(=O)C1CN(C(F)(F)F)CCO1     [NH-]C(=O)C1CN(C(F)(F)F)CCO1     315